Calculated reaction energies (isolated molecules, 298.15 K, ±3 kJ/mol)

reaction,type,ΔH (kJ/mol)
CC(C)(C)C1CCN(Cl)C(=O)C1 + chlorine (ClCl) = CC(C)(CCl)C1CCN(Cl)C(=O)C1 + hydrogen chloride (Cl),chlorination of a saturated carbon,-120
CC(C)(C)C1CCN(S(C)(=O)=O)C(=O)C1 + chlorine (ClCl) = CC(C)(C)C1CC(=O)N(S(C)(=O)=O)C(Cl)C1 + hydrogen chloride (Cl),chlorination of a saturated carbon,-136
CC(C)(C)C1CCN(S)C(=O)C1 + methane (C) = isobutane (CC(C)C) + CC1CCN(S)C(=O)C1,exchange of groups with methane,11
CC(C)(C)C1CCN([N+](=O)[O-])C(=O)C1 + chlorine (ClCl) = CC(C)(CCl)C1CCN([N+](=O)[O-])C(=O)C1 + hydrogen chloride (Cl),chlorination of a saturated carbon,-120
CC(C)(C)C1CCN(c2ccccc2)C(=O)C1 + nitric acid (O[N+](=O)[O-]) = CC(C)(C)C1CCN(c2cccc([N+](=O)[O-])c2)C(=O)C1 + water (O),nitration of the aromatic ring with nitric acid,-131
CC(C)(C)N1CCC(Br)CC1=O + chlorine (ClCl) = CC(C)(C)N1CCC(Br)C(Cl)C1=O + hydrogen chloride (Cl),chlorination of a saturated carbon,-114
CC(C)(C)N1CCC(C#N)CC1=O + water (O) = CC(C)(C)N1CCC(C(N)=O)CC1=O,addition of water to the C≡N bond,-79
CC(C)(C)N1CCC(C(=O)O)CC1=O + chlorine (ClCl) = CC(C)(CCl)N1CCC(C(=O)O)CC1=O + hydrogen chloride (Cl),chlorination of a saturated carbon,-126
CC(C)(C)N1CCC(C(F)(F)F)CC1=O + methane (C) = ethane (CC) + CC(C)N1CCC(C(F)(F)F)CC1=O,exchange of groups with methane,2
CC(C)(C)N1CCC(C=O)CC1=O + methane (C) = ethane (CC) + CC(C)N1CCC(C=O)CC1=O,exchange of groups with methane,3
CC(C)(C)N1CCC(CO)CC1=O = C=C1CCN(C(C)(C)C)C(=O)C1 + water (O),loss of water,31
CC(C)(C)N1CCC(Cc2ccccc2)CC1=O + nitric acid (O[N+](=O)[O-]) = CC(C)(C)N1CCC(Cc2cccc([N+](=O)[O-])c2)CC1=O + water (O),nitration of the aromatic ring with nitric acid,-128